Enthalpies of isomers of C6H9FO, computed (gas phase, 298.15 K, machine-learned potential, ±0.18 kcal/mol)

| isomer | ΔH relative to the lowest isomer listed (kcal/mol) |
| --- | --- |
| C=C[C@@H]1CO[C@@H](F)C1 | 0.0 |
| C=C[C@@H]1CO[C@H](F)C1 | 0.8 |